Reaction enthalpies from bond strengths (computed, isolated molecules, 298.15 K, bond dissociation enthalpies in kJ/mol, machine-learned potential, ±2 kJ/mol)

C#Cc1cc(N(C)C)ccn1 + hydrogen chloride, Cl → chloroacetylene, C#CCl + CN(C)c1ccncc1; broken C-C in C#Cc1cc(N(C)C)ccn1 557, Cl-H in hydrogen chloride, Cl 431; formed C-Cl in chloroacetylene, C#CCl 459, C-H in CN(C)c1ccncc1 448; ΔH 988 - 907 = 81 kJ/mol